# Tautomeric equilibria (computed, isolated molecules, 298.15 K, machine-learned potential, ±0.4 kcal/mol)

tautomer A	tautomer B	ΔH (A to B) (kcal/mol)	ΔG (A to B) (kcal/mol)
CC#CCC=S	CC#CC=CS	-7.1	-6.8
C[Si](C)(C)CC=S	C[Si](C)(C)C=CS	1.2	0.9
Cc1ccc(CC=S)cc1	Cc1ccc(C=CS)cc1	-3.4	-3.7
FC(F)(F)c1ccc(CC=S)cc1	FC(F)(F)c1ccc(C=CS)cc1	-3.8	-4.2